**Conformers, computed (isolated molecules, atoms numbered as in the SMILES, hydrogens last, machine-learned potential, ±0.1 kcal/mol)**

**C=C[C@H](O/C=C/SC)C(=O)O**

conformer	shape	energy above the lowest (kcal/mol)
1	C1-C2-C3-O4 -133°; C2-C3-O4-C5 173°; C3-O4-C5-C6 -2°; C5-C6-S7-C8 -119°; C2-C3-C9-O10 -100°	0.00
2	C1-C2-C3-O4 -133°; C2-C3-O4-C5 173°; C3-O4-C5-C6 1°; C5-C6-S7-C8 118°; C2-C3-C9-O10 -98°	0.17
3	C1-C2-C3-O4 3°; C2-C3-O4-C5 83°; C3-O4-C5-C6 -6°; C5-C6-S7-C8 121°; C2-C3-C9-O10 -69°	1.30
4	C1-C2-C3-O4 2°; C2-C3-O4-C5 168°; C3-O4-C5-C6 -170°; C5-C6-S7-C8 -121°; C2-C3-C9-O10 117°	1.59

**C=C[C@H](O/C=C\SC)C(=O)O**

conformer	shape	energy above the lowest (kcal/mol)
1	C1-C2-C3-O4 -3°; C2-C3-O4-C5 159°; C3-O4-C5-C6 135°; C5-C6-S7-C8 -142°; C2-C3-C9-O10 -73°	0.00
2	C1-C2-C3-O4 -120°; C2-C3-O4-C5 77°; C3-O4-C5-C6 157°; C5-C6-S7-C8 -154°; C2-C3-C9-O10 -47°	2.01
3	C1-C2-C3-O4 -121°; C2-C3-O4-C5 75°; C3-O4-C5-C6 160°; C5-C6-S7-C8 -157°; C2-C3-C9-O10 -49°	2.03
4	C1-C2-C3-O4 1°; C2-C3-O4-C5 168°; C3-O4-C5-C6 0°; C5-C6-S7-C8 115°; C2-C3-C9-O10 114°	2.42

**FCCC(=S)c1ccncc1**

conformer	shape	energy above the lowest (kcal/mol)
1	F1-C2-C3-C4 -67°; C2-C3-C4-S5 -73°; C3-C4-C6-C7 153°	0.00
2	F1-C2-C3-C4 -177°; C2-C3-C4-S5 -87°; C3-C4-C6-C7 169°	0.73
3	F1-C2-C3-C4 -177°; C2-C3-C4-S5 -106°; C3-C4-C6-C7 18°	0.82
4	F1-C2-C3-C4 62°; C2-C3-C4-S5 -118°; C3-C4-C6-C7 -149°	1.02